**Computed bond dissociation enthalpy by substituent (gas phase, 298.15 K, machine-learned potential, ±2 kJ/mol)**

{"substituent": "4-aminophenyl", "molecule": "CC#Cc1cccc(-c2ccc(N)cc2)c1", "product": "CC#Cc1cc[c]c(-c2ccc(N)cc2)c1 + [H]", "bond_dissociation_enthalpy_kj_per_mol": 471.4}
{"substituent": "4-cyanophenyl", "molecule": "CC#Cc1cccc(-c2ccc(C#N)cc2)c1", "product": "CC#Cc1cc[c]c(-c2ccc(C#N)cc2)c1 + [H]", "bond_dissociation_enthalpy_kj_per_mol": 472.3}
{"substituent": "H", "molecule": "propynylbenzene, CC#Cc1ccccc1", "product": "CC#Cc1cc[c]cc1 + [H]", "bond_dissociation_enthalpy_kj_per_mol": 472.4}
{"substituent": "4-nitrophenyl", "molecule": "CC#Cc1cccc(-c2ccc([N+](=O)[O-])cc2)c1", "product": "CC#Cc1cc[c]c(-c2ccc([N+](=O)[O-])cc2)c1 + [H]", "bond_dissociation_enthalpy_kj_per_mol": 472.6}
{"substituent": "2-furyl", "molecule": "CC#Cc1cccc(-c2ccco2)c1", "product": "CC#Cc1cc[c]c(-c2ccco2)c1 + [H]", "bond_dissociation_enthalpy_kj_per_mol": 473.3}
{"substituent": "formyl", "molecule": "CC#Cc1cccc(C=O)c1", "product": "CC#Cc1cc[c]c(C=O)c1 + [H]", "bond_dissociation_enthalpy_kj_per_mol": 476.4}
{"substituent": "methylsulfonyl", "molecule": "CC#Cc1cccc(S(C)(=O)=O)c1", "product": "CC#Cc1cc[c]c(S(C)(=O)=O)c1 + [H]", "bond_dissociation_enthalpy_kj_per_mol": 480.2}

{"substituent": "carboxy", "molecule": "O=C(O)COC(=O)c1cccc(C(F)(F)F)c1", "product": "O=C(O)[CH]OC(=O)c1cccc(C(F)(F)F)c1 + [H]", "bond_dissociation_enthalpy_kj_per_mol": 387.0}
{"substituent": "dimethylamino", "molecule": "CN(C)COC(=O)c1cccc(C(F)(F)F)c1", "product": "CN(C)[CH]OC(=O)c1cccc(C(F)(F)F)c1 + [H]", "bond_dissociation_enthalpy_kj_per_mol": 403.3}
{"substituent": "methoxy", "molecule": "COCOC(=O)c1cccc(C(F)(F)F)c1", "product": "CO[CH]OC(=O)c1cccc(C(F)(F)F)c1 + [H]", "bond_dissociation_enthalpy_kj_per_mol": 410.2}
{"substituent": "isopropyl", "molecule": "CC(C)COC(=O)c1cccc(C(F)(F)F)c1", "product": "CC(C)[CH]OC(=O)c1cccc(C(F)(F)F)c1 + [H]", "bond_dissociation_enthalpy_kj_per_mol": 411.9}
{"substituent": "tert-butyl", "molecule": "CC(C)(C)COC(=O)c1cccc(C(F)(F)F)c1", "product": "CC(C)(C)[CH]OC(=O)c1cccc(C(F)(F)F)c1 + [H]", "bond_dissociation_enthalpy_kj_per_mol": 413.4}
{"substituent": "bromo", "molecule": "O=C(OCBr)c1cccc(C(F)(F)F)c1", "product": "O=C(O[CH]Br)c1cccc(C(F)(F)F)c1 + [H]", "bond_dissociation_enthalpy_kj_per_mol": 415.7}
{"substituent": "nitro", "molecule": "O=C(OC[N+](=O)[O-])c1cccc(C(F)(F)F)c1", "product": "O=C(O[CH][N+](=O)[O-])c1cccc(C(F)(F)F)c1 + [H]", "bond_dissociation_enthalpy_kj_per_mol": 419.3}
{"substituent": "acetoxy", "molecule": "CC(=O)OCOC(=O)c1cccc(C(F)(F)F)c1", "product": "CC(=O)O[CH]OC(=O)c1cccc(C(F)(F)F)c1 + [H]", "bond_dissociation_enthalpy_kj_per_mol": 421.3}